Deprotonation enthalpy by substituent, computed (isolated molecules, 298.15 K, from a machine-learned potential, ±2 kJ/mol)

substituent: molecule | product | deprotonation enthalpy (kJ/mol)
- nitro: O=CC1CC(=O)N([N+](=O)[O-])C1 | O=C[C-]1CC(=O)N([N+](=O)[O-])C1 | 1430.2
- dimethylamino: CN(C)N1CC(C=O)CC1=O | CN(C)N1C[C-](C=O)CC1=O | 1481.6
- mercapto: O=CC1CC(=O)N(S)C1 | O=C[C-]1CC(=O)N(S)C1 | 1465.5
- acetamido: CC(=O)NN1CC(C=O)CC1=O | CC(=O)NN1C[C-](C=O)CC1=O | 1456.6
- chloro: O=CC1CC(=O)N(Cl)C1 | O=C[C-]1CC(=O)N(Cl)C1 | 1452.5